Bond dissociation enthalpy by substituent, computed (gas phase, 298.15 K, ±0.5 kcal/mol):

substituent	molecule	product	bond dissociation enthalpy (kcal/mol)
H	C=C(C)CC(O)C#N	[CH2]C(=C)C + N#C[CH]O	66.1
nitro	C=C(C)CC(O)(C#N)[N+](=O)[O-]	[CH2]C(=C)C + N#C[C](O)[N+](=O)[O-]	64.0
silyl	C=C(C)CC(O)([SiH3])C#N	[CH2]C(=C)C + N#C[C](O)[SiH3]	61.6
methylsulfonyl	C=C(C)CC(O)(C#N)S(C)(=O)=O	[CH2]C(=C)C + CS(=O)(=O)[C](O)C#N	66.5
difluoromethyl	C=C(C)CC(O)(C#N)C(F)F	[CH2]C(=C)C + N#C[C](O)C(F)F	68.8
methylthio	C=C(C)CC(O)(C#N)SC	[CH2]C(=C)C + CS[C](O)C#N	63.3

substituent	molecule	product	bond dissociation enthalpy (kcal/mol)
bromo	SCCCCBr	[CH2]S + [CH2]CCBr	83.7
aminomethyl	NCCCCCS	[CH2]CCCN + [CH2]S	83.1
chloro	SCCCCCl	[CH2]S + [CH2]CCCl	83.7
dimethoxyphosphoryloxy	COP(=O)(OC)OCCCCS	[CH2]CCOP(=O)(OC)OC + [CH2]S	84.9
methyl	CCCCCS	[CH2]CCC + [CH2]S	83.1
isopropyl	CC(C)CCCCS	[CH2]CCC(C)C + [CH2]S	83.2
benzyl	SCCCCCc1ccccc1	[CH2]S + [CH2]CCCc1ccccc1	83.1
acetamido	CC(=O)NCCCCS	[CH2]CCNC(C)=O + [CH2]S	82.9
ethynyl	C#CCCCCS	C#CCC[CH2] + [CH2]S	83.5
dimethylamino	CN(C)CCCCS	[CH2]CCN(C)C + [CH2]S	83.2
vinyl	C=CCCCCS	[CH2]CCC=C + [CH2]S	83.2
H	CCCCS	[CH2]CC + [CH2]S	83.1

substituent	molecule	product	bond dissociation enthalpy (kcal/mol)
4-methoxyphenyl	COc1ccc([SiH2]CB(O)O)cc1	COc1ccc([SiH2])cc1 + [CH2]B(O)O	86.9
H	OB(O)C[SiH3]	[CH2]B(O)O + [SiH3]	85.6
benzyl	OB(O)C[SiH2]Cc1ccccc1	[CH2]B(O)O + [SiH2]Cc1ccccc1	89.9
tert-butyl	CC(C)(C)[SiH2]CB(O)O	CC(C)(C)[SiH2] + [CH2]B(O)O	88.0
methylsulfonyl	CS(=O)(=O)[SiH2]CB(O)O	CS(=O)(=O)[SiH2] + [CH2]B(O)O	94.0
trifluoromethoxy	OB(O)C[SiH2]OC(F)(F)F	[CH2]B(O)O + FC(F)(F)O[SiH2]	92.9
acetyl	CC(=O)[SiH2]CB(O)O	CC(=O)[SiH2] + [CH2]B(O)O	89.9